Bond lengths and angles, computed (isolated molecules, atoms numbered as in the SMILES, hydrogens last)

C/N=C/Cc1ccc(OC)cc1

| bond | length (Å) |
| --- | --- |
| C1-N2 | 1.451 |
| N2=C3 | 1.267 |
| C3-C4 | 1.498 |
| C4-C5 | 1.509 |
| C5:C6 | 1.400 |
| C6:C7 | 1.382 |
| C7:C8 | 1.398 |
| C8-O9 | 1.360 |
| O9-C10 | 1.413 |
| C8:C11 | 1.389 |
| C11:C12 | 1.397 |
| C12:C5 | 1.387 |

| angle | value (degrees) |
| --- | --- |
| C1-N2-C3 | 116.9 |
| N2-C3-C4 | 122.0 |
| C3-C4-C5 | 111.2 |
| C4-C5-C6 | 120.0 |
| C4-C5-C12 | 121.9 |
| C6-C5-C12 | 118.1 |
| C5-C6-C7 | 121.1 |
| C6-C7-C8 | 120.1 |
| C7-C8-O9 | 115.7 |
| C7-C8-C11 | 119.7 |
| O9-C8-C11 | 124.6 |
| C8-O9-C10 | 116.8 |
| C8-C11-C12 | 119.3 |
| C11-C12-C5 | 121.6 |

C/N=C\Cc1ccc(OC)cc1

| bond | length (Å) |
| --- | --- |
| C1-N2 | 1.456 |
| N2=C3 | 1.271 |
| C3-C4 | 1.514 |
| C4-C5 | 1.502 |
| C5:C6 | 1.388 |
| C6:C7 | 1.396 |
| C7:C8 | 1.390 |
| C8-O9 | 1.360 |
| O9-C10 | 1.413 |
| C8:C11 | 1.396 |
| C11:C12 | 1.383 |
| C12:C5 | 1.399 |

| angle | value (degrees) |
| --- | --- |
| C1-N2-C3 | 117.2 |
| N2-C3-C4 | 126.6 |
| C3-C4-C5 | 112.5 |
| C4-C5-C6 | 121.5 |
| C4-C5-C12 | 120.5 |
| C6-C5-C12 | 118.0 |
| C5-C6-C7 | 121.7 |
| C6-C7-C8 | 119.4 |
| C7-C8-O9 | 124.6 |
| C7-C8-C11 | 119.7 |
| O9-C8-C11 | 115.8 |
| C8-O9-C10 | 116.9 |
| C8-C11-C12 | 120.0 |
| C11-C12-C5 | 121.3 |